## Proton affinities, calculated (gas phase, 298.15 K, machine-learned potential, ±0.5 kcal/mol)

### CP(C)C1C(=O)NC(=O)C1CO

ion formed	atom	proton affinity (kcal/mol)
C[PH+](C)C1C(=O)NC(=O)C1CO	P	224.7
CP(C)C1C(=O)NC(=[OH+])C1CO	O	207.8
CP(C)C1C(=[OH+])NC(=O)C1CO	O	204.4

### CC(CCN)C(F)(F)F

ion formed	atom	proton affinity (kcal/mol)
CC(CC[NH3+])C(F)(F)F	N	218.5

### CS(=O)(=O)C1OC1C(F)F

ion formed	atom	proton affinity (kcal/mol)
CS(=O)(=[OH+])C1OC1C(F)F	O	185.2
CS(=O)(=O)C1[OH+]C1C(F)F	O	176.0

### N#CCC(F)Cc1ccc(Cl)cc1

ion formed	atom	proton affinity (kcal/mol)
[NH+]#CCC(F)Cc1ccc(Cl)cc1	N	192.7

### FC(F)(F)c1csc(S)n1

ion formed	atom	proton affinity (kcal/mol)
FC(F)(F)c1csc(S)[nH+]1	N	206.2
FC(F)(F)c1csc([SH2+])n1	S	171.9

### CS(=O)C1=CC1C=O

ion formed	atom	proton affinity (kcal/mol)
CS(=[OH+])C1=CC1C=O	O	213.4